Proton affinities of CC(=O)OCOC(=O)c1cccc(O)c1 (computed, gas phase, 298.15 K, ±0.03 eV):

| ion formed | atom | proton affinity (eV) |
| --- | --- | --- |
| CC(=O)OCOC(=[OH+])c1cccc(O)c1 | O | 8.823 |
| CC(=O)OC[OH+]C(=O)c1cccc(O)c1 | O | 8.134 |
| CC(=O)OCOC(=O)c1cccc([OH2+])c1 | O | 7.626 |